Calculated reaction thermochemistry (gas phase, 298.15 K, machine-learned potential, ±3 kJ/mol)

reaction: type | heat of reaction (kJ/mol)
- C#CCN=CC=C + C=CC=C → C#CCN=CC1CC=CCC1: Diels-Alder reaction with 1,3-butadiene | -155
- CC(=O)Cc1ccnc(CC(=O)O)n1 + ClCl → CC(=O)Cc1cc(Cl)nc(CC(=O)O)n1 + Cl: chlorination of the aromatic ring | -127
- COc1ccc(C(CO)CCl)cc1 + O → COc1ccc(C(CO)CO)cc1 + Cl: exchange of chlorine for hydroxyl | 23
- CC(=O)Nc1cccc(C(F)(F)F)n1 + ClCl → CC(=O)Nc1cc(Cl)cc(C(F)(F)F)n1 + Cl: chlorination of the aromatic ring | -119